Calculated conformers of C[C@@H]1C[C@@H](S(N)(=O)=O)[C@H](F)[C@H]1CCCn1cnnn1 (isolated molecules, atoms numbered as in the SMILES, hydrogens last, from a machine-learned potential, ±0.1 kcal/mol)

conformer: shape | relative energy (kcal/mol)
1: C3-C4-S5-N6 -67°; C4-S5-N6-H27 -113°; C9-C11-C12-C13 -58°; C11-C12-C13-C14 -58°; C12-C13-C14-N15 -55° | 0.00
2: C3-C4-S5-N6 177°; C4-S5-N6-H27 107°; C9-C11-C12-C13 -61°; C11-C12-C13-C14 -84°; C12-C13-C14-N15 56° | 0.50
3: C3-C4-S5-N6 -67°; C4-S5-N6-H27 -113°; C9-C11-C12-C13 -59°; C11-C12-C13-C14 -174°; C12-C13-C14-N15 65° | 1.57
4: C3-C4-S5-N6 176°; C4-S5-N6-H27 108°; C9-C11-C12-C13 -60°; C11-C12-C13-C14 -177°; C12-C13-C14-N15 -60° | 1.59
5: C3-C4-S5-N6 -66°; C4-S5-N6-H27 121°; C9-C11-C12-C13 -54°; C11-C12-C13-C14 -61°; C12-C13-C14-N15 -177° | 1.63